# Calculated conformers (isolated molecules, atoms numbered as in the SMILES, hydrogens last, ±0.4 kJ/mol)

## CN(C)/C=N/CCF

conformer	shape	ΔE (kJ/mol)
1	C1-N2-C4-N5 -157°; C4-N5-C6-C7 -110°; N5-C6-C7-F8 69°	0.00
2	C1-N2-C4-N5 7°; C4-N5-C6-C7 -105°; N5-C6-C7-F8 69°	0.56
3	C1-N2-C4-N5 8°; C4-N5-C6-C7 -119°; N5-C6-C7-F8 -177°	2.82

19
CN(C)/C=N/CCF conformer 1, 0.00 kJ/mol
C 2.38 -0.51 0.99
N 1.52 0.20 0.06
C 1.83 0.03 -1.34
C 0.22 0.39 0.41
N -0.71 0.60 -0.44
C -2.03 0.83 0.11
C -2.94 -0.34 -0.18
F -2.52 -1.45 0.56
H 2.08 -0.28 2.01
H 3.41 -0.19 0.85
H 2.33 -1.59 0.84
H 2.90 0.19 -1.49
H 1.26 0.75 -1.92
H 1.57 -0.97 -1.69
H 0.04 0.38 1.49
H -2.47 1.71 -0.35
H -2.01 0.99 1.20
H -2.89 -0.61 -1.23
H -3.96 -0.13 0.12

19
CN(C)/C=N/CCF conformer 2, 0.56 kJ/mol
C -1.96 -0.33 -1.06
N -0.92 -1.05 -0.36
C -0.85 -2.47 -0.60
C 0.24 -0.39 -0.07
N 0.39 0.87 -0.24
C 1.62 1.42 0.27
C 1.38 2.21 1.54
F 1.02 1.34 2.56
H -2.90 -0.86 -0.92
H -2.03 0.67 -0.64
H -1.75 -0.24 -2.13
H -0.67 -2.71 -1.66
H -1.80 -2.94 -0.31
H -0.06 -2.91 -0.01
H 1.01 -1.03 0.37
H 2.38 0.66 0.48
H 2.04 2.11 -0.47
H 0.56 2.91 1.40
H 2.28 2.73 1.85

19
CN(C)/C=N/CCF conformer 3, 2.82 kJ/mol
C -1.41 1.60 -0.68
N -0.09 1.10 -0.99
C 0.80 2.01 -1.69
C 0.46 0.17 -0.16
N -0.18 -0.38 0.79
C 0.51 -1.44 1.50
C -0.28 -2.72 1.34
F 0.33 -3.74 2.07
H -2.04 0.77 -0.39
H -1.81 2.09 -1.56
H -1.38 2.32 0.15
H 0.35 2.29 -2.65
H 1.75 1.52 -1.88
H 0.98 2.92 -1.12
H 1.50 -0.08 -0.41
H 0.57 -1.20 2.56
H 1.54 -1.60 1.13
H -0.31 -3.03 0.29
H -1.29 -2.59 1.71

## CN(C)/C=N\CCF

conformer	shape	ΔE (kJ/mol)
1	C1-N2-C4-N5 -47°; C4-N5-C6-C7 -152°; N5-C6-C7-F8 -180°	0.00
2	C1-N2-C4-N5 174°; C4-N5-C6-C7 170°; N5-C6-C7-F8 -180°	0.16
3	C1-N2-C4-N5 5°; C4-N5-C6-C7 -106°; N5-C6-C7-F8 72°	1.31
4	C1-N2-C4-N5 -57°; C4-N5-C6-C7 121°; N5-C6-C7-F8 -72°	4.03
5	C1-N2-C4-N5 171°; C4-N5-C6-C7 178°; N5-C6-C7-F8 72°	5.46

19
CN(C)/C=N\CCF conformer 1, 0.00 kJ/mol
C 0.35 0.29 -1.74
N 1.11 -0.18 -0.59
C 2.46 -0.58 -0.96
C 0.50 -0.96 0.39
N -0.60 -0.80 0.99
C -1.40 0.39 0.79
C -2.20 0.61 2.06
F -2.99 1.74 1.91
H -0.66 0.54 -1.46
H 0.32 -0.47 -2.52
H 0.83 1.18 -2.14
H 2.98 0.28 -1.37
H 2.46 -1.38 -1.70
H 3.00 -0.91 -0.07
H 1.11 -1.80 0.71
H -2.11 0.26 -0.03
H -0.79 1.27 0.58
H -1.53 0.77 2.91
H -2.85 -0.24 2.26

19
CN(C)/C=N\CCF conformer 2, 0.16 kJ/mol
C -0.37 -0.23 -2.75
N -0.23 0.10 -1.34
C 0.85 1.04 -1.10
C -0.55 -0.91 -0.46
N -0.45 -1.01 0.81
C 0.03 0.06 1.66
C -0.24 -0.36 3.09
F 0.20 0.63 3.95
H -1.18 -0.93 -2.89
H 0.55 -0.66 -3.16
H -0.60 0.68 -3.31
H 0.81 1.82 -1.85
H 1.83 0.55 -1.17
H 0.77 1.51 -0.13
H -1.01 -1.75 -0.96
H -0.50 1.00 1.47
H 1.10 0.24 1.55
H 0.30 -1.28 3.32
H -1.30 -0.51 3.25

19
CN(C)/C=N\CCF conformer 3, 1.31 kJ/mol
C 0.79 0.15 -1.29
N -0.56 -0.31 -1.07
C -1.34 -0.54 -2.28
C -1.22 -0.33 0.13
N -0.94 0.09 1.31
C 0.24 0.84 1.68
C 1.21 -0.02 2.44
F 1.82 -0.94 1.59
H 1.43 -0.15 -0.47
H 1.17 -0.33 -2.20
H 0.85 1.23 -1.44
H -2.30 -0.97 -2.02
H -0.81 -1.23 -2.94
H -1.51 0.39 -2.82
H -2.18 -0.82 0.03
H 0.76 1.34 0.86
H -0.09 1.62 2.37
H 0.69 -0.59 3.21
H 2.00 0.58 2.89

19
CN(C)/C=N\CCF conformer 4, 4.03 kJ/mol
C 0.85 -1.03 -0.79
N -0.15 -0.06 -1.22
C -0.11 0.16 -2.66
C -0.32 1.11 -0.48
N -0.60 1.26 0.75
C -0.89 0.13 1.61
C 0.06 0.07 2.78
F 1.33 -0.32 2.36
H 1.83 -0.78 -1.23
H 0.96 -1.03 0.28
H 0.57 -2.02 -1.13
H 0.86 0.57 -2.98
H -0.90 0.83 -2.96
H -0.26 -0.79 -3.16
H -0.26 2.02 -1.07
H -1.88 0.32 2.04
H -0.94 -0.83 1.10
H -0.28 -0.66 3.52
H 0.16 1.05 3.24

## C=C(C)/C=C/OC[C@H]1CO1

conformer	shape	ΔE (kJ/mol)
1	C1-C2-C4-C5 179°; C4-C5-O6-C7 0°; C5-O6-C7-C8 179°; O6-C7-C8-C9 95°	0.00
2	C1-C2-C4-C5 179°; C4-C5-O6-C7 -5°; C5-O6-C7-C8 77°; O6-C7-C8-C9 -173°	2.14
3	C1-C2-C4-C5 180°; C4-C5-O6-C7 -177°; C5-O6-C7-C8 69°; O6-C7-C8-C9 -155°	2.78
4	C1-C2-C4-C5 180°; C4-C5-O6-C7 -1°; C5-O6-C7-C8 80°; O6-C7-C8-C9 93°	4.73
5	C1-C2-C4-C5 180°; C4-C5-O6-C7 0°; C5-O6-C7-C8 -77°; O6-C7-C8-C9 121°	5.49

## O=C(Nc1ccccc1)Nc1ncsn1

conformer	shape	ΔE (kJ/mol)
1	O1-C2-N3-C4 0°; C2-N3-C4-C5 0°; O1-C2-N10-C11 180°; C2-N10-C11-N12 -180°; hydrogen bond N3-H···N15 1.92 Å	0.00
2	O1-C2-N3-C4 0°; C2-N3-C4-C5 0°; O1-C2-N10-C11 -179°; C2-N10-C11-N12 -1°; hydrogen bond N3-H···N12 1.92 Å	4.77